## Isomers, computed (isolated molecules, 298.15 K)

### C9H9BN4O4 (±0.012 eV)

{"isomer": "O/N=C\\c1c(NO)c(B(O)O)cc2ncncc12", "enthalpy_above_the_lowest_of_these_ev": 0.000}
{"isomer": "O/N=C/c1c(NO)c(B(O)O)cc2ncncc12", "enthalpy_above_the_lowest_of_these_ev": 0.046}

### C11H16N4O3S (±0.013 eV)

{"isomer": "C=C[C@H]1C[C@@H](/N=N/c2c[nH]cn2)[C@H](S(C)(=O)=O)CO1", "enthalpy_above_the_lowest_of_these_ev": 0.000}
{"isomer": "C=C[C@H]1C[C@H](/N=N/c2c[nH]cn2)[C@@H](S(C)(=O)=O)CO1", "enthalpy_above_the_lowest_of_these_ev": 0.116}

### C9H14N4O (±0.01 eV)

{"isomer": "ON[C@H]1CNC[C@@H]1Nc1ccncc1", "enthalpy_above_the_lowest_of_these_ev": 0.000}
{"isomer": "ON[C@H]1CNC[C@H]1Nc1ccncc1", "enthalpy_above_the_lowest_of_these_ev": 0.044}

### C6H10ClN3O4S2 (±0.011 eV)

{"isomer": "ON[C@H](C[C@@](O)(S)[C@H](O)Cl)Oc1cnsn1", "enthalpy_above_the_lowest_of_these_ev": 0.000}
{"isomer": "ON[C@H](C[C@](O)(S)[C@H](O)Cl)Oc1cnsn1", "enthalpy_above_the_lowest_of_these_ev": 0.033}
{"isomer": "ON[C@H](C[C@](O)(S)[C@@H](O)Cl)Oc1cnsn1", "enthalpy_above_the_lowest_of_these_ev": 0.138}
{"isomer": "ON[C@H](C[C@@](O)(S)[C@@H](O)Cl)Oc1cnsn1", "enthalpy_above_the_lowest_of_these_ev": 0.152}

### C8H13F (±0.008 eV)

{"isomer": "F[C@H]1CCC[C@H]1C1CC1", "enthalpy_above_the_lowest_of_these_ev": 0.000}
{"isomer": "F[C@H]1CCC[C@@H]1C1CC1", "enthalpy_above_the_lowest_of_these_ev": 0.002}

### C12H23NO3S (±0.03 eV)

{"isomer": "NS(=O)(=O)[C@H]1C[C@H]2CCCC[C@@H]2C[C@@H]1CCO", "enthalpy_above_the_lowest_of_these_ev": 0.000}
{"isomer": "CS(=O)(=O)[C@H]1CNC[C@H]2CCC[C@H](CCO)[C@@H]21", "enthalpy_above_the_lowest_of_these_ev": 0.819}
{"isomer": "OCCO[C@H]1CCS[C@H]2NCCC[C@H](CO)[C@H]12", "enthalpy_above_the_lowest_of_these_ev": 1.547}
{"isomer": "C[C@H](C(C)(C)[C@]12CC[C@H]1COCN2)S(C)(=O)=O", "enthalpy_above_the_lowest_of_these_ev": 2.077}
{"isomer": "CCO[C@H]1C[C@@H](NOC)[C@H]2CCS[C@@H]2CCO1", "enthalpy_above_the_lowest_of_these_ev": 3.091}